Conformers (calculated, isolated molecules, atoms numbered as in the SMILES, hydrogens last, ±0.1 kcal/mol)

COc1cnc(CN)o1

conformer: shape | relative energy (kcal/mol)
1: C1-O2-C3-C4 0°; N5-C6-C7-N8 0°; C6-C7-N8-H16 59° | 0.00
2: C1-O2-C3-C4 -129°; N5-C6-C7-N8 -5°; C6-C7-N8-H16 -59° | 1.29
3: C1-O2-C3-C4 0°; N5-C6-C7-N8 -23°; C6-C7-N8-H16 155° | 1.50
4: C1-O2-C3-C4 -1°; N5-C6-C7-N8 122°; C6-C7-N8-H16 64° | 1.71
5: C1-O2-C3-C4 -132°; N5-C6-C7-N8 100°; C6-C7-N8-H16 -67° | 2.57

COc1cnc(Cl)c(N(C)C)c1C#CSC

1: C1-O2-C3-C4 0°; C6-C8-N9-C10 141° | 0.00
2: C1-O2-C3-C4 0°; C6-C8-N9-C10 48° | 0.41
3: C1-O2-C3-C4 0°; C6-C8-N9-C10 69° | 0.59
4: C1-O2-C3-C4 0°; C6-C8-N9-C10 -117° | 0.79
5: C1-O2-C3-C4 106°; C6-C8-N9-C10 77° | 2.13

COc1cnc(F)c(O)c1SCP(C)C

1: C1-O2-C3-C4 3°; C6-C8-O9-H20 178°; C8-C10-S11-C12 112°; C10-S11-C12-P13 175°; S11-C12-P13-C14 -55° | 0.00
2: C1-O2-C3-C4 3°; C6-C8-O9-H20 177°; C8-C10-S11-C12 116°; C10-S11-C12-P13 -64°; S11-C12-P13-C14 -178° | 0.00
3: C1-O2-C3-C4 4°; C6-C8-O9-H20 177°; C8-C10-S11-C12 115°; C10-S11-C12-P13 -67°; S11-C12-P13-C14 -178° | 0.02
4: C1-O2-C3-C4 -7°; C6-C8-O9-H20 -175°; C8-C10-S11-C12 89°; C10-S11-C12-P13 63°; S11-C12-P13-C14 69° | 0.09
5: C1-O2-C3-C4 3°; C6-C8-O9-H20 178°; C8-C10-S11-C12 113°; C10-S11-C12-P13 157°; S11-C12-P13-C14 180° | 0.61

COc1cnc(N(C)c2ncnc3sc(O)nc23)c2ccncc12

1: C1-O2-C3-C4 0°; N5-C6-N7-C8 95°; C6-N7-C9-N10 148°; S14-C15-O16-H33 179° | 0.00
2: C1-O2-C3-C4 -1°; N5-C6-N7-C8 91°; C6-N7-C9-N10 151°; S14-C15-O16-H33 180° | 0.04
3: C1-O2-C3-C4 1°; N5-C6-N7-C8 -45°; C6-N7-C9-N10 171°; S14-C15-O16-H33 -179° | 0.33
4: C1-O2-C3-C4 0°; N5-C6-N7-C8 -31°; C6-N7-C9-N10 -7°; S14-C15-O16-H33 -180° | 1.55

COc1cnc(N(CCN(N)CCO)CC(F)(F)F)cc1C(=O)O

1: C1-O2-C3-C4 -1°; N5-C6-N7-C8 -173°; C6-N7-C8-C9 70°; N7-C8-C9-N10 175°; C8-C9-N10-N11 -176°; hydrogen bond N11-H···O14 2.21 Å; hydrogen bond O14-H···O23 2.12 Å | 0.00
2: C1-O2-C3-C4 89°; N5-C6-N7-C8 -173°; C6-N7-C8-C9 74°; N7-C8-C9-N10 65°; C8-C9-N10-N11 70° | 0.90
3: C1-O2-C3-C4 1°; N5-C6-N7-C8 2°; C6-N7-C8-C9 80°; N7-C8-C9-N10 -173°; C8-C9-N10-N11 -160° | 2.56
4: C1-O2-C3-C4 0°; N5-C6-N7-C8 13°; C6-N7-C8-C9 100°; N7-C8-C9-N10 -46°; C8-C9-N10-N11 168°; hydrogen bond N11-H···O14 2.09 Å | 2.85
5: C1-O2-C3-C4 0°; N5-C6-N7-C8 177°; C6-N7-C8-C9 79°; N7-C8-C9-N10 -161°; C8-C9-N10-N11 180° | 4.73

COc1cnc(/N=N/[C@@]2([C@@H](N)/C=N/O)C[C@@H](SC)N2CCl)nc1

1: C1-O2-C3-C4 0°; N5-C6-N7-N8 140°; N7-N8-C9-C10 -86°; N8-C9-C10-N11 -180°; C9-C10-N11-H29 81° | 0.00
2: C1-O2-C3-C4 -180°; N5-C6-N7-N8 -136°; N7-N8-C9-C10 -98°; N8-C9-C10-N11 77°; C9-C10-N11-H29 -171° | 0.92
3: C1-O2-C3-C4 -180°; N5-C6-N7-N8 139°; N7-N8-C9-C10 129°; N8-C9-C10-N11 -63°; C9-C10-N11-H29 -169° | 1.12
4: C1-O2-C3-C4 -1°; N5-C6-N7-N8 139°; N7-N8-C9-C10 7°; N8-C9-C10-N11 68°; C9-C10-N11-H29 150° | 3.07
5: C1-O2-C3-C4 1°; N5-C6-N7-N8 -45°; N7-N8-C9-C10 -99°; N8-C9-C10-N11 -177°; C9-C10-N11-H29 70° | 3.19